**Calculated conformers (gas phase, atoms numbered as in the SMILES, hydrogens last, from a machine-learned potential, ±0.1 kcal/mol)**

CN[C@@H]1CN[C@H](Oc2noc(S(N)(=O)=O)n2)[C@@H]2CCN[C@@H]21

{"conformer": "1", "shape": "C1-N2-C3-C4 -77°; N5-C6-O7-C8 164°; C6-O7-C8-N9 167°; O10-C11-S12-N13 67°; C11-S12-N13-H31 -69°; N2 on C3 axial; O7 on C6 equatorial; C18 on C17 axial; N20 on C21 equatorial; hydrogen bond N2-H···N20 2.17 Å", "relative_energy_kcal_per_mol": 0.00}
{"conformer": "2", "shape": "C1-N2-C3-C4 -148°; N5-C6-O7-C8 160°; C6-O7-C8-N9 0°; O10-C11-S12-N13 -179°; C11-S12-N13-H31 -66°; N2 on C3 axial; O7 on C6 equatorial; C18 on C17 axial; N20 on C21 equatorial", "relative_energy_kcal_per_mol": 1.31}
{"conformer": "3", "shape": "C1-N2-C3-C4 -66°; N5-C6-O7-C8 74°; C6-O7-C8-N9 174°; O10-C11-S12-N13 26°; C11-S12-N13-H31 -69°; N2 on C3 axial; O7 on C6 equatorial; C18 on C17 axial; N20 on C21 equatorial", "relative_energy_kcal_per_mol": 1.41}
{"conformer": "4", "shape": "C1-N2-C3-C4 -67°; N5-C6-O7-C8 172°; C6-O7-C8-N9 160°; O10-C11-S12-N13 152°; C11-S12-N13-H31 -71°; N2 on C3 axial; O7 on C6 equatorial; C18 on C17 axial; N20 on C21 equatorial", "relative_energy_kcal_per_mol": 2.74}
{"conformer": "5", "shape": "C1-N2-C3-C4 -158°; N5-C6-O7-C8 166°; C6-O7-C8-N9 167°; O10-C11-S12-N13 65°; C11-S12-N13-H31 71°", "relative_energy_kcal_per_mol": 2.94}

CN[C@@H]1CN[C@H](Oc2noc(S(N)(=O)=O)n2)[C@@H]2CCN[C@H]21

{"conformer": "1", "shape": "C1-N2-C3-C4 -70°; N5-C6-O7-C8 67°; C6-O7-C8-N9 -1°; O10-C11-S12-N13 -173°; C11-S12-N13-H31 68°; N2 on C3 equatorial; O7 on C6 axial; C18 on C17 equatorial; N20 on C21 equatorial", "relative_energy_kcal_per_mol": 0.00}
{"conformer": "2", "shape": "C1-N2-C3-C4 -68°; N5-C6-O7-C8 67°; C6-O7-C8-N9 0°; O10-C11-S12-N13 94°; C11-S12-N13-H31 108°; N2 on C3 equatorial; O7 on C6 axial; C18 on C17 equatorial; N20 on C21 equatorial", "relative_energy_kcal_per_mol": 1.84}
{"conformer": "3", "shape": "C1-N2-C3-C4 -80°; N5-C6-O7-C8 142°; C6-O7-C8-N9 4°; O10-C11-S12-N13 -173°; C11-S12-N13-H31 67°; N2 on C3 equatorial; O7 on C6 axial; C18 on C17 equatorial; N20 on C21 equatorial", "relative_energy_kcal_per_mol": 2.08}
{"conformer": "4", "shape": "C1-N2-C3-C4 -80°; N5-C6-O7-C8 66°; C6-O7-C8-N9 -175°; O10-C11-S12-N13 -165°; C11-S12-N13-H31 70°; N2 on C3 equatorial; O7 on C6 axial; C18 on C17 equatorial; N20 on C21 equatorial", "relative_energy_kcal_per_mol": 2.42}
{"conformer": "5", "shape": "C1-N2-C3-C4 -58°; N5-C6-O7-C8 146°; C6-O7-C8-N9 1°; O10-C11-S12-N13 180°; C11-S12-N13-H31 -66°; N2 on C3 equatorial; O7 on C6 axial; C18 on C17 equatorial; N20 on C21 equatorial", "relative_energy_kcal_per_mol": 4.61}

NC[C@@H](C=O)/C=C/C(F)F

{"conformer": "1", "shape": "H11-N1-C2-C3 -164°; N1-C2-C3-C4 -64°; C2-C3-C4-O5 -4°; C2-C3-C6-C7 135°; C6-C7-C8-F9 120°", "relative_energy_kcal_per_mol": 0.00}
{"conformer": "2", "shape": "H11-N1-C2-C3 -163°; N1-C2-C3-C4 -64°; C2-C3-C4-O5 -6°; C2-C3-C6-C7 137°; C6-C7-C8-F9 7°", "relative_energy_kcal_per_mol": 1.14}
{"conformer": "3", "shape": "H11-N1-C2-C3 -77°; N1-C2-C3-C4 65°; C2-C3-C4-O5 3°; C2-C3-C6-C7 -5°; C6-C7-C8-F9 120°", "relative_energy_kcal_per_mol": 1.23}
{"conformer": "4", "shape": "H11-N1-C2-C3 55°; N1-C2-C3-C4 -67°; C2-C3-C4-O5 99°; C2-C3-C6-C7 100°; C6-C7-C8-F9 119°", "relative_energy_kcal_per_mol": 1.89}
{"conformer": "5", "shape": "H11-N1-C2-C3 -167°; N1-C2-C3-C4 64°; C2-C3-C4-O5 118°; C2-C3-C6-C7 106°; C6-C7-C8-F9 120°", "relative_energy_kcal_per_mol": 2.23}

NC[C@@H](C=O)/C=C\C(F)F

{"conformer": "1", "shape": "H11-N1-C2-C3 72°; N1-C2-C3-C4 168°; C2-C3-C4-O5 114°; C2-C3-C6-C7 90°; C6-C7-C8-F9 124°", "relative_energy_kcal_per_mol": 0.00}
{"conformer": "2", "shape": "H11-N1-C2-C3 77°; N1-C2-C3-C4 -64°; C2-C3-C4-O5 -4°; C2-C3-C6-C7 149°; C6-C7-C8-F9 23°", "relative_energy_kcal_per_mol": 0.05}
{"conformer": "3", "shape": "H11-N1-C2-C3 75°; N1-C2-C3-C4 170°; C2-C3-C4-O5 -3°; C2-C3-C6-C7 96°; C6-C7-C8-F9 117°", "relative_energy_kcal_per_mol": 0.39}
{"conformer": "4", "shape": "H11-N1-C2-C3 -61°; N1-C2-C3-C4 63°; C2-C3-C4-O5 9°; C2-C3-C6-C7 138°; C6-C7-C8-F9 66°", "relative_energy_kcal_per_mol": 0.98}
{"conformer": "5", "shape": "H11-N1-C2-C3 -64°; N1-C2-C3-C4 -68°; C2-C3-C4-O5 104°; C2-C3-C6-C7 91°; C6-C7-C8-F9 -140°", "relative_energy_kcal_per_mol": 1.81}

C=CCC/N=C(/CC(F)(F)F)OC

{"conformer": "1", "shape": "C1-C2-C3-C4 112°; C2-C3-C4-N5 -68°; C3-C4-N5-C6 96°; N5-C6-C7-C8 -102°; C6-C7-C8-F9 -63°", "relative_energy_kcal_per_mol": 0.00}
{"conformer": "2", "shape": "C1-C2-C3-C4 115°; C2-C3-C4-N5 -68°; C3-C4-N5-C6 100°; N5-C6-C7-C8 94°; C6-C7-C8-F9 178°", "relative_energy_kcal_per_mol": 0.28}
{"conformer": "3", "shape": "C1-C2-C3-C4 122°; C2-C3-C4-N5 62°; C3-C4-N5-C6 -178°; N5-C6-C7-C8 92°; C6-C7-C8-F9 58°", "relative_energy_kcal_per_mol": 0.65}
{"conformer": "4", "shape": "C1-C2-C3-C4 119°; C2-C3-C4-N5 179°; C3-C4-N5-C6 -175°; N5-C6-C7-C8 93°; C6-C7-C8-F9 -63°", "relative_energy_kcal_per_mol": 0.90}

C=CCC/N=C(\CC(F)(F)F)OC

{"conformer": "1", "shape": "C1-C2-C3-C4 106°; C2-C3-C4-N5 -72°; C3-C4-N5-C6 107°; N5-C6-C7-C8 91°; C6-C7-C8-F9 58°", "relative_energy_kcal_per_mol": 0.00}
{"conformer": "2", "shape": "C1-C2-C3-C4 115°; C2-C3-C4-N5 175°; C3-C4-N5-C6 119°; N5-C6-C7-C8 -90°; C6-C7-C8-F9 -177°", "relative_energy_kcal_per_mol": 0.34}
{"conformer": "3", "shape": "C1-C2-C3-C4 -115°; C2-C3-C4-N5 -179°; C3-C4-N5-C6 119°; N5-C6-C7-C8 -89°; C6-C7-C8-F9 -178°", "relative_energy_kcal_per_mol": 0.48}
{"conformer": "4", "shape": "C1-C2-C3-C4 -121°; C2-C3-C4-N5 -64°; C3-C4-N5-C6 -179°; N5-C6-C7-C8 96°; C6-C7-C8-F9 62°", "relative_energy_kcal_per_mol": 0.90}
{"conformer": "5", "shape": "C1-C2-C3-C4 121°; C2-C3-C4-N5 65°; C3-C4-N5-C6 -169°; N5-C6-C7-C8 98°; C6-C7-C8-F9 -178°", "relative_energy_kcal_per_mol": 1.00}